Conformers of F[C@H]1CCC[C@@H]2NCCC[C@@H]12, computed (gas phase, atoms numbered as in the SMILES, hydrogens last, ±0.1 kcal/mol):

conformer	shape	energy above the lowest (kcal/mol)
1	F1 on C2 axial; N7 on C6 equatorial; C10 on C11 equatorial; C5 on C6 equatorial; C2 on C11 equatorial	0.00
2	differs in other angles	6.68
3	differs in other angles	7.34